# Isomers, computed (isolated molecules, 298.15 K)

## C6H6N4O5S (±3 kJ/mol)

{"isomer": "CS(=O)(=O)c1nc(NC=O)nc(C(=O)O)n1", "enthalpy_above_the_lowest_of_these_kj_per_mol": 0.0}
{"isomer": "NC(=O)c1cc([N+](=O)[O-])nn1C(=O)OCS", "enthalpy_above_the_lowest_of_these_kj_per_mol": 300.3}

## C14H20F3NO2 (±4 kJ/mol)

{"isomer": "CC[C@]1(C(F)(F)F)C[C@H]2[C@@H](C#N)CO[C@H]2C[C@@H]1COC", "enthalpy_above_the_lowest_of_these_kj_per_mol": 0.0}
{"isomer": "CC(C)(C)c1nccc(C(F)(F)F)c1C(C)(CO)CO", "enthalpy_above_the_lowest_of_these_kj_per_mol": 52.9}

## C6H12O4S (±0.9 kJ/mol)

{"isomer": "CS(=O)(=O)[C@H]1C[C@@H](CO)CO1", "enthalpy_above_the_lowest_of_these_kj_per_mol": 0.0}
{"isomer": "CS(=O)(=O)[C@H]1C[C@H](CO)CO1", "enthalpy_above_the_lowest_of_these_kj_per_mol": 1.5}

## C6H10N2O4S (±2 kJ/mol)

{"isomer": "CC(=O)NC[C@](O)(C#N)S(C)(=O)=O", "enthalpy_above_the_lowest_of_these_kj_per_mol": 16.1}
{"isomer": "CC(=O)N[C@](O)(C#N)CS(C)(=O)=O", "enthalpy_above_the_lowest_of_these_kj_per_mol": 6.7}
{"isomer": "CS(=O)(=O)C[C@](N)(C#N)CC(=O)O", "enthalpy_above_the_lowest_of_these_kj_per_mol": 0.0}
{"isomer": "CC(=O)OC[C@](N)(C#N)S(C)(=O)=O", "enthalpy_above_the_lowest_of_these_kj_per_mol": 36.9}
{"isomer": "COC(=O)[C@](N)(C#N)CS(C)(=O)=O", "enthalpy_above_the_lowest_of_these_kj_per_mol": 57.5}

## C13H16FN (±1 kJ/mol)

{"isomer": "Nc1ccc([C@H]2C=CCC[C@@H]2CF)cc1", "enthalpy_above_the_lowest_of_these_kj_per_mol": 0.0}
{"isomer": "Nc1ccc([C@H]2C=CCC[C@H]2CF)cc1", "enthalpy_above_the_lowest_of_these_kj_per_mol": 2.4}

## C7H9FO (±1.7 kJ/mol)

{"isomer": "O=C(/C=C/F)CC1CC1", "enthalpy_above_the_lowest_of_these_kj_per_mol": 0.0}
{"isomer": "O=C=C(CCF)C1CC1", "enthalpy_above_the_lowest_of_these_kj_per_mol": 25.9}
{"isomer": "CC#C/C=C\\[C@H](O)CF", "enthalpy_above_the_lowest_of_these_kj_per_mol": 57.2}
{"isomer": "C#CC[C@H](C=O)CCF", "enthalpy_above_the_lowest_of_these_kj_per_mol": 45.6}